**Dissociation curves of CSCF and C (methane), S···C (calculated, isolated molecules, molecules kept rigid in the shapes that they have in contact, zero with the same shapes far apart, from a machine-learned potential, ±0.4 kJ/mol)**

distance (Å): interaction energy (kJ/mol)
- 3.65: -3
- 3.85: -5
- 4.05: -6
- 4.25: -6
- 4.45: -5
- 4.75: -4
- 5.05: -3
- 5.55: -1
- 6.05: -1
- 7.05: 0
- 8.05: 0
- 10.05: 0